**Deprotonation enthalpies (calculated, isolated molecules, 298.15 K, from a machine-learned potential, ±0.5 kcal/mol)**

O=C(O)C1NC1NO:

ion formed,atom,deprotonation enthalpy (kcal/mol)
O=C([O-])C1NC1NO,O,333.0
O=C(O)C1NC1N[O-],O,353.5
O=C(O)[C-]1NC1NO,C,364.6

C=CC(OC(C)=N)C(N)=O:

ion formed,atom,deprotonation enthalpy (kcal/mol)
C=C[C-](OC(C)=N)C(N)=O,C,350.6
C=CC(OC(C)=N)C([NH-])=O,N,355.4

NCc1cccc2cc(C=O)[nH]c12:

ion formed,atom,deprotonation enthalpy (kcal/mol)
NCc1cccc2cc(C=O)[n-]c12,N,338.3